Computed conformers (isolated molecules, atoms numbered as in the SMILES, hydrogens last, ±0.004 eV)

O=C(CC1CC1)OCc1ccccc1:

conformer: shape | ΔE (eV)
1: O1-C2-C3-C4 110°; C2-C3-C4-C5 -74°; O1-C2-O7-C8 -6°; C2-O7-C8-C9 -82°; O7-C8-C9-C10 -78° | 0.000
2: O1-C2-C3-C4 -16°; C2-C3-C4-C5 -89°; O1-C2-O7-C8 -4°; C2-O7-C8-C9 -85°; O7-C8-C9-C10 -84° | 0.006
3: O1-C2-C3-C4 20°; C2-C3-C4-C5 155°; O1-C2-O7-C8 -2°; C2-O7-C8-C9 -83°; O7-C8-C9-C10 -76° | 0.008
4: O1-C2-C3-C4 -2°; C2-C3-C4-C5 87°; O1-C2-O7-C8 -2°; C2-O7-C8-C9 -87°; O7-C8-C9-C10 -84° | 0.010
5: O1-C2-C3-C4 -114°; C2-C3-C4-C5 77°; O1-C2-O7-C8 0°; C2-O7-C8-C9 -90°; O7-C8-C9-C10 -91° | 0.018

O=C(CC1CCC1)OCBr:

1: O1-C2-C3-C4 -81°; C2-C3-C4-C5 53°; O1-C2-O8-C9 2°; C2-O8-C9-Br10 87° | 0.000
2: O1-C2-C3-C4 17°; C2-C3-C4-C5 68°; O1-C2-O8-C9 1°; C2-O8-C9-Br10 -177° | 0.030
3: O1-C2-C3-C4 -112°; C2-C3-C4-C5 62°; O1-C2-O8-C9 3°; C2-O8-C9-Br10 160° | 0.043
4: O1-C2-C3-C4 -62°; C2-C3-C4-C5 -174°; O1-C2-O8-C9 0°; C2-O8-C9-Br10 178° | 0.045
5: O1-C2-C3-C4 2°; C2-C3-C4-C5 173°; O1-C2-O8-C9 1°; C2-O8-C9-Br10 178° | 0.062

O=C(CC1CCC1)OCCCO:

1: O1-C2-C3-C4 11°; C2-C3-C4-C5 72°; O1-C2-O8-C9 1°; C2-O8-C9-C10 -96°; O8-C9-C10-C11 64°; hydrogen bond O12-H···O1 1.98 Å | 0.000
2: O1-C2-C3-C4 79°; C2-C3-C4-C5 49°; O1-C2-O8-C9 -3°; C2-O8-C9-C10 97°; O8-C9-C10-C11 -66°; hydrogen bond O12-H···O1 1.98 Å | 0.010
3: O1-C2-C3-C4 7°; C2-C3-C4-C5 70°; O1-C2-O8-C9 0°; C2-O8-C9-C10 179°; O8-C9-C10-C11 59° | 0.092
4: O1-C2-C3-C4 1°; C2-C3-C4-C5 174°; O1-C2-O8-C9 -3°; C2-O8-C9-C10 -85°; O8-C9-C10-C11 -62° | 0.100
5: O1-C2-C3-C4 -10°; C2-C3-C4-C5 -175°; O1-C2-O8-C9 -2°; C2-O8-C9-C10 -79°; O8-C9-C10-C11 -45° | 0.122